Electron affinities of radicals (computed, gas phase, 298.15 K, ±0.8 kcal/mol):

| radical | anion | electron affinity (kcal/mol) |
| --- | --- | --- |
| CN(C)c1nc(C(=O)[N]c2ccc(O)c3scnc23)nnc1C=O | CN(C)c1nc(C(=O)[N-]c2ccc(O)c3scnc23)nnc1C=O | 70.0 |
| CN(C)c1nc(C(=O)Nc2ccc([O])c3scnc23)nnc1C=O | CN(C)c1nc(C(=O)Nc2ccc([O-])c3scnc23)nnc1C=O | 59.9 |